**Reaction enthalpies from bond strengths (computed, isolated molecules, 298.15 K, bond dissociation enthalpies in kcal/mol, from a machine-learned potential, ±0.5 kcal/mol)**

CSSCOC(C)=O + hydrogen sulfide (S) -> methanethiol (CS) + CSSCOC=O
Broken: C-C in CSSCOC(C)=O 94.6, S-H in hydrogen sulfide (S) 90.9
Formed: C-S in methanethiol (CS) 74.4, C-H in CSSCOC=O 98.9
ΔH = 185.5 - 173.3 = 12.2 kcal/mol